## Acidities of OCCc1ncns1, computed (gas phase, 298.15 K, from a machine-learned potential, ±1.9 kJ/mol)

ion formed: atom, deprotonation enthalpy (kJ/mol)
- [O-]CCc1ncns1: O, 1488